**Calculated isomers (isolated molecules, 298.15 K, machine-learned potential, ±1 kJ/mol)**

**C10H14F3N3O2S**

| isomer | enthalpy above the lowest of these (kJ/mol) |
| --- | --- |
| FC(F)(F)[C@@H]1COCC[C@H](SCc2nnc[nH]2)OC1 | 0.0 |
| FC(F)(F)[C@@H]1COCC[C@@H](SCc2nnc[nH]2)OC1 | 7.2 |

**C9H14O3S**

| isomer | enthalpy above the lowest of these (kJ/mol) |
| --- | --- |
| CC(=O)O[C@@H]1C=CCC[C@H]1[S@@](C)=O | 0.0 |
| CC(=O)O[C@@H]1C=CCC[C@@H]1[S@](C)=O | 1.1 |
| CC(=O)O[C@@H]1C=CCC[C@H]1[S@](C)=O | 1.7 |
| CC(=O)O[C@@H]1C=CCC[C@@H]1[S@@](C)=O | 4.2 |

**C7H9FO3**

| isomer | enthalpy above the lowest of these (kJ/mol) |
| --- | --- |
| C=C[C@@H](F)OC(=O)C[C@H]1CO1 | 0.0 |
| C=C[C@@H](F)OC(=O)C[C@@H]1CO1 | 1.8 |